**Electron affinities of radicals (computed, isolated molecules, 298.15 K, ±0.5 kcal/mol)**

{"radical": "CC(C)NNC(C)OC1=NC=N[N]1", "anion": "CC(C)NNC(C)Oc1ncn[n-]1", "electron_affinity_kcal_per_mol": 72.3}
{"radical": "CC(C)[N]c1cc[nH]c1", "anion": "CC(C)[N-]c1cc[nH]c1", "electron_affinity_kcal_per_mol": 20.1}
{"radical": "CC(C)NC1=C[N]C=C1", "anion": "CC(C)Nc1cc[n-]c1", "electron_affinity_kcal_per_mol": 37.8}